## Isomers (calculated, gas phase, 298.15 K, ±0.7 kcal/mol)

### C13H22N2O3S

isomer                                                 ΔH relative to the lowest isomer listed (kcal/mol)
CCO/C(=C/CCO)[C@@]1(/N=C/[C@H]2CS2)CNCOC1              108.3
O=S(=O)(N[C@@]12CCC[C@@H]1C2)[C@H]1CNC[C@H]2CC[C@]21O  85.6
CC(=O)[C@@H]1CO[C@@]2(OC[C@H]3CCSC3)CNCN[C@@H]12       60.1
CO[C@@]12CCSC[C@@H]1NCC[C@@H]1[C@H]2CO[C@H]1C(N)=O     54.3
C[C@@]1(COC(=O)NC(N)=O)C[C@H]2CCCCC[C@@H]2S1           0.0

### C7H12N2O3

isomer                             ΔH relative to the lowest isomer listed (kcal/mol)
CC[C@@H]1CCN([N+](=O)[O-])C(=O)C1  99.1
COC(=O)[C@@H]1CCN(N)C(=O)C1        33.9
CO[C@@H]1CCN(C(N)=O)C(=O)C1        10.1
NC[C@@H]1CCN(C(=O)O)C(=O)C1        0.0